# Enthalpies of homolysis of NCC(=O)Nc1cccc(Cl)c1 (calculated, isolated molecules, 298.15 K, ±2 kJ/mol)

bond	radicals formed	enthalpy of homolysis (kJ/mol)
C-H	N[CH]C(=O)Nc1cccc(Cl)c1 + [H]	346.8
C-C	[CH2]N + O=[C]Nc1cccc(Cl)c1	349.2
C-N	[NH2] + [CH2]C(=O)Nc1cccc(Cl)c1	354.8
C-N	NC[C]=O + [NH]c1cccc(Cl)c1	359.1
C-Cl	NCC(=O)Nc1c[c]ccc1 + [Cl]	405.0
N-H	NCC(=O)[N]c1cccc(Cl)c1 + [H]	416.0
N-H	[NH]CC(=O)Nc1cccc(Cl)c1 + [H]	418.7
C-N	[NH]C(=O)CN + Clc1c[c]ccc1	470.8
C-H	NCC(=O)Nc1c[c]cc(Cl)c1 + [H]	471.6
C-H	NCC(=O)Nc1[c]ccc(Cl)c1 + [H]	476.8
C-H	NCC(=O)Nc1[c]c(Cl)ccc1 + [H]	481.3
C-H	NCC(=O)Nc1cc[c]c(Cl)c1 + [H]	481.6